Isomers, computed (isolated molecules, 298.15 K)

C9H11ClN6O3S (±4 kJ/mol):

isomer	ΔH relative to the lowest isomer listed (kJ/mol)
O=C(N1C[C@@H]1Cl)N1CC[C@H]1S[C@H](c1ncn[nH]1)[N+](=O)[O-]	109.2
CO[C@@]1(N(C#N)C(=O)c2nnsn2)CC[C@@H](Cl)[C@@H]1NO	0.0

C8H10N4O2 (±1 kJ/mol):

isomer	ΔH relative to the lowest isomer listed (kJ/mol)
O=C[C@@H]1NC[C@@H](CO)c2nncnc21	3.4
O=C[C@@H]1NC[C@H](CO)c2nncnc21	0.0

C14H13ClN4O3 (±1.3 kJ/mol):

isomer	ΔH relative to the lowest isomer listed (kJ/mol)
NCc1ccc(C(=O)N/C=C/c2nccn2C(=O)O)c(Cl)c1	12.8
NCc1ccc(C(=O)N/C=C\c2nccn2C(=O)O)c(Cl)c1	0.0